# Calculated isomers (isolated molecules, 298.15 K)

## C7H14N2O (±1.9 kJ/mol)

{"isomer": "O[C@H]1CN[C@H]2NCCC[C@H]21", "relative_enthalpy_kj_per_mol": 0.0}
{"isomer": "CN(C)N1CCCCC1=O", "relative_enthalpy_kj_per_mol": 51.2}
{"isomer": "C1CN[C@H]2COCN[C@@H]2C1", "relative_enthalpy_kj_per_mol": 31.2}
{"isomer": "C=C(CO/C=C\\N)N(C)C", "relative_enthalpy_kj_per_mol": 167.6}

## C7H12ClNO3 (±0.9 kJ/mol)

{"isomer": "CCO[C@@H]1C[C@H](Cl)[C@H]([N+](=O)[O-])C1", "relative_enthalpy_kj_per_mol": 8.2}
{"isomer": "CCO[C@H]1C[C@H](Cl)[C@@H]([N+](=O)[O-])C1", "relative_enthalpy_kj_per_mol": 0.2}
{"isomer": "CCO[C@H]1C[C@H](Cl)[C@H]([N+](=O)[O-])C1", "relative_enthalpy_kj_per_mol": 1.4}
{"isomer": "CCO[C@H]1C[C@@H](Cl)[C@H]([N+](=O)[O-])C1", "relative_enthalpy_kj_per_mol": 0.0}

## C16H23NOS (±1.2 kJ/mol)

{"isomer": "O[C@H](c1ccccc1)[C@H]1CC[C@@H]2CNCCS[C@H]2C1", "relative_enthalpy_kj_per_mol": 0.0}
{"isomer": "O[C@H](c1ccccc1)[C@@H]1CC[C@H]2CNCCS[C@H]2C1", "relative_enthalpy_kj_per_mol": 16.9}
{"isomer": "O[C@H](c1ccccc1)[C@H]1CC[C@H]2CNCCS[C@@H]2C1", "relative_enthalpy_kj_per_mol": 14.0}
{"isomer": "O[C@H](c1ccccc1)[C@H]1CC[C@H]2CNCCS[C@H]2C1", "relative_enthalpy_kj_per_mol": 23.6}

## C13H22BN3O2 (±1.2 kJ/mol)

{"isomer": "OB(O)[C@]12C[C@H](CNc3cc[nH]c3)CC[C@@H]1CCN2", "relative_enthalpy_kj_per_mol": 39.7}
{"isomer": "OB(O)[C@]12C[C@@H](CNc3cc[nH]c3)CC[C@@H]1CCN2", "relative_enthalpy_kj_per_mol": 16.1}
{"isomer": "OB(O)[C@]12C[C@@H](CNc3cc[nH]c3)CC[C@H]1CCN2", "relative_enthalpy_kj_per_mol": 9.7}
{"isomer": "OB(O)[C@]12C[C@H](CNc3cc[nH]c3)CC[C@H]1CCN2", "relative_enthalpy_kj_per_mol": 0.0}